Conformers, computed (gas phase, atoms numbered as in the SMILES, hydrogens last, ±0.1 kcal/mol):

C#CC(F)(F)C[P@](c1nn[nH]n1)[C@H](Cl)C(N)=O

| conformer | shape | energy above the lowest (kcal/mol) |
| --- | --- | --- |
| 1 | C2-C3-C6-P7 64°; C3-C6-P7-C8 -166°; C6-P7-C8-N9 -162°; C6-P7-C13-Cl14 -172°; P7-C13-C15-N16 102° | 0.00 |
| 2 | C2-C3-C6-P7 -58°; C3-C6-P7-C8 -159°; C6-P7-C8-N9 -163°; C6-P7-C13-Cl14 -174°; P7-C13-C15-N16 99° | 0.09 |
| 3 | C2-C3-C6-P7 66°; C3-C6-P7-C8 -167°; C6-P7-C8-N9 -1°; C6-P7-C13-Cl14 -175°; P7-C13-C15-N16 97° | 0.35 |
| 4 | C2-C3-C6-P7 56°; C3-C6-P7-C8 -97°; C6-P7-C8-N9 -22°; C6-P7-C13-Cl14 175°; P7-C13-C15-N16 103° | 0.79 |
| 5 | C2-C3-C6-P7 -64°; C3-C6-P7-C8 -90°; C6-P7-C8-N9 -32°; C6-P7-C13-Cl14 169°; P7-C13-C15-N16 105° | 0.89 |

C#CC(F)(F)c1[nH]c(CO)cc1C(C)C

| conformer | shape | energy above the lowest (kcal/mol) |
| --- | --- | --- |
| 1 | C2-C3-C6-N7 -123°; N7-C8-C9-O10 -50°; C8-C9-O10-H20 -58°; C11-C12-C13-C14 -61° | 0.00 |
| 2 | C2-C3-C6-N7 124°; N7-C8-C9-O10 -53°; C8-C9-O10-H20 -57°; C11-C12-C13-C14 -61° | 0.02 |
| 3 | C2-C3-C6-N7 -2°; N7-C8-C9-O10 49°; C8-C9-O10-H20 59°; C11-C12-C13-C14 -49° | 0.05 |
| 4 | C2-C3-C6-N7 -125°; N7-C8-C9-O10 37°; C8-C9-O10-H20 -169°; C11-C12-C13-C14 -60° | 1.00 |

C#CC(F)(F)c1c(C)c(C(=O)OC)c2cn[nH]c2c1S(N)(=O)=O

| conformer | shape | energy above the lowest (kcal/mol) |
| --- | --- | --- |
| 1 | C2-C3-C6-C7 -85°; C7-C9-C10-O11 137°; C9-C10-O12-C13 -179°; C18-C19-S20-N21 -102°; C19-S20-N21-H33 -95°; hydrogen bond N17-H···O23 2.02 Å | 0.00 |
| 2 | C2-C3-C6-C7 -84°; C7-C9-C10-O11 48°; C9-C10-O12-C13 -178°; C18-C19-S20-N21 -101°; C19-S20-N21-H33 -95°; hydrogen bond N17-H···O22 2.03 Å | 0.40 |
| 3 | C2-C3-C6-C7 -80°; C7-C9-C10-O11 -37°; C9-C10-O12-C13 178°; C18-C19-S20-N21 136°; C19-S20-N21-H33 -122°; hydrogen bond N17-H···O22 2.03 Å | 1.02 |
| 4 | C2-C3-C6-C7 -78°; C7-C9-C10-O11 47°; C9-C10-O12-C13 -178°; C18-C19-S20-N21 135°; C19-S20-N21-H33 -122°; hydrogen bond N17-H···O22 2.03 Å | 1.57 |
| 5 | C2-C3-C6-C7 77°; C7-C9-C10-O11 123°; C9-C10-O12-C13 -178°; C18-C19-S20-N21 -134°; C19-S20-N21-H33 -107°; hydrogen bond N17-H···O22 2.04 Å | 2.42 |

C#CC(F)(F)c1c[nH]c(NO)c1

| conformer | shape | energy above the lowest (kcal/mol) |
| --- | --- | --- |
| 1 | C2-C3-C6-C7 -135°; N8-C9-N10-O11 84°; C9-N10-O11-H17 -131° | 0.00 |
| 2 | C2-C3-C6-C7 126°; N8-C9-N10-O11 86°; C9-N10-O11-H17 -131° | 0.05 |

C#CC(F)(F)c1cc(C(C)C)nnn1

| conformer | shape | energy above the lowest (kcal/mol) |
| --- | --- | --- |
| 1 | C2-C3-C6-C7 -127°; C7-C8-C9-C10 -117° | 0.00 |
| 2 | C2-C3-C6-C7 126°; C7-C8-C9-C10 21° | 0.23 |
| 3 | C2-C3-C6-C7 -127°; C7-C8-C9-C10 -57° | 0.32 |

C#CC(F)(F)c1ccccc1S(C)(=O)=O

| conformer | shape | energy above the lowest (kcal/mol) |
| --- | --- | --- |
| 1 | C2-C3-C6-C7 99°; C10-C11-S12-C13 99° | 0.00 |
| 2 | C2-C3-C6-C7 18°; C10-C11-S12-C13 -100° | 2.23 |
| 3 | C2-C3-C6-C7 122°; C10-C11-S12-C13 -87° | 2.37 |